**Calculated enthalpies of homolysis (isolated molecules, 298.15 K, some bonds left out, ±0.02 eV)**

COC=CC(C)=O:

| bond | radicals formed | enthalpy of homolysis (eV) |
| --- | --- | --- |
| C-O | methyl radical, [CH3] + CC(=O)C=C[O] | 2.822 |
| C-O | methoxy radical, C[O] + [CH]=CC(C)=O | 4.456 |
| C-C | [CH]=COC + acetyl radical, C[C]=O | 4.299 |
| C-C | COC=C[C]=O + methyl radical, [CH3] | 3.598 |
| C-H | [CH2]OC=CC(C)=O + hydrogen atom, [H] | 4.304 |
| C-H | CO[C]=CC(C)=O + hydrogen atom, [H] | 4.791 |
| C-H | COC=[C]C(C)=O + hydrogen atom, [H] | 4.869 |
| C-H | [CH2]C(=O)C=COC + hydrogen atom, [H] | 4.174 |

C=CC1CCC([N+](=O)[O-])CC1:

| bond | radicals formed | enthalpy of homolysis (eV) |
| --- | --- | --- |
| C-C | vinyl radical, [CH]=C + O=[N+]([O-])C1CC[CH]CC1 | 4.342 |
| C-H | [CH]=CC1CCC([N+](=O)[O-])CC1 + hydrogen atom, [H] | 4.817 |
| C-H | C=[C]C1CCC([N+](=O)[O-])CC1 + hydrogen atom, [H] | 4.693 |
| C-H | C=C[C]1CCC([N+](=O)[O-])CC1 + hydrogen atom, [H] | 3.658 |
| C-H | C=CC1[CH]CC([N+](=O)[O-])CC1 + hydrogen atom, [H] | 4.320 |
| C-H | C=CC1C[CH]C([N+](=O)[O-])CC1 + hydrogen atom, [H] | 4.317 |
| C-H | C=CC1CC[C]([N+](=O)[O-])CC1 + hydrogen atom, [H] | 4.095 |
| C-N | C=CC1CC[CH]CC1 + O=[N+][O-] | 2.738 |

COC(=O)C1CCCC(OC)N1:

| bond | radicals formed | enthalpy of homolysis (eV) |
| --- | --- | --- |
| C-O | methoxy radical, C[O] + COC1CCCC([C]=O)N1 | 4.304 |
| C-C | CO[C]=O + COC1CCC[CH]N1 | 3.826 |
| C-O | COC(=O)C1CCC[CH]N1 + methoxy radical, C[O] | 3.663 |
| C-O | COC(=O)C1CCCC([O])N1 + methyl radical, [CH3] | 3.679 |
| C-H | [CH2]OC(=O)C1CCCC(OC)N1 + hydrogen atom, [H] | 4.316 |
| C-H | COC(=O)C1[CH]CCC(OC)N1 + hydrogen atom, [H] | 4.374 |
| C-H | COC(=O)C1C[CH]CC(OC)N1 + hydrogen atom, [H] | 4.317 |
| C-H | COC(=O)C1CC[CH]C(OC)N1 + hydrogen atom, [H] | 4.387 |
| C-H | CO[C]1CCCC(C(=O)OC)N1 + hydrogen atom, [H] | 4.121 |
| C-H | [CH2]OC1CCCC(C(=O)OC)N1 + hydrogen atom, [H] | 4.138 |
| N-H | COC(=O)C1CCCC(OC)[N]1 + hydrogen atom, [H] | 4.255 |

FC(F)(F)OCC(Br)OC(F)(F)F:

| bond | radicals formed | enthalpy of homolysis (eV) |
| --- | --- | --- |
| C-F | fluorine atom, [F] + F[C](F)OCC(Br)OC(F)(F)F | 5.570 |
| C-O | F[C](F)F + [O]CC(Br)OC(F)(F)F | 4.490 |
| C-O | [O]C(F)(F)F + [CH2]C(Br)OC(F)(F)F | 4.125 |
| C-C | [CH2]OC(F)(F)F + FC(F)(F)O[CH]Br | 3.911 |
| C-Br | FC(F)(F)O[CH]COC(F)(F)F + bromine atom, [Br] | 2.907 |
| C-O | FC(F)(F)OC[CH]Br + [O]C(F)(F)F | 4.121 |
| C-O | [O]C(Br)COC(F)(F)F + F[C](F)F | 4.370 |
| C-F | F[C](F)OC(Br)COC(F)(F)F + fluorine atom, [F] | 5.553 |
| C-H | FC(F)(F)O[CH]C(Br)OC(F)(F)F + hydrogen atom, [H] | 4.293 |
| C-H | FC(F)(F)OC[C](Br)OC(F)(F)F + hydrogen atom, [H] | 4.346 |

CC(=O)c1nc2ccc(F)cc2[nH]1:

| bond | radicals formed | enthalpy of homolysis (eV) |
| --- | --- | --- |
| C-C | methyl radical, [CH3] + O=[C]c1nc2ccc(F)cc2[nH]1 | 3.955 |
| C-C | acetyl radical, C[C]=O + Fc1ccc2n[c][nH]c2c1 | 4.564 |
| C-F | CC(=O)c1nc2cc[c]cc2[nH]1 + fluorine atom, [F] | 5.475 |
| C-H | [CH2]C(=O)c1nc2ccc(F)cc2[nH]1 + hydrogen atom, [H] | 4.139 |
| C-H | CC(=O)c1nc2[c]cc(F)cc2[nH]1 + hydrogen atom, [H] | 4.990 |
| C-H | CC(=O)c1nc2c[c]c(F)cc2[nH]1 + hydrogen atom, [H] | 5.012 |
| C-H | CC(=O)c1nc2ccc(F)[c]c2[nH]1 + hydrogen atom, [H] | 5.052 |
| N-H | CC(=O)C1=Nc2ccc(F)cc2[N]1 + hydrogen atom, [H] | 4.591 |

CC(=O)c1nnnn1C:

| bond | radicals formed | enthalpy of homolysis (eV) |
| --- | --- | --- |
| C-C | methyl radical, [CH3] + Cn1nnnc1[C]=O | 3.957 |
| C-C | acetyl radical, C[C]=O + Cn1[c]nnn1 | 4.640 |
| C-N | CC(=O)C1=NN=N[N]1 + methyl radical, [CH3] | 4.452 |
| C-H | [CH2]C(=O)c1nnnn1C + hydrogen atom, [H] | 4.150 |
| C-H | [CH2]n1nnnc1C(C)=O + hydrogen atom, [H] | 4.178 |

COC(=O)COc1cccc(C(=O)O)c1:

| bond | radicals formed | enthalpy of homolysis (eV) |
| --- | --- | --- |
| C-O | methyl radical, [CH3] + [O]C(=O)COc1cccc(C(=O)O)c1 | 3.872 |
| C-O | methoxy radical, C[O] + O=[C]COc1cccc(C(=O)O)c1 | 4.324 |
| C-C | CO[C]=O + [CH2]Oc1cccc(C(=O)O)c1 | 3.834 |
| C-O | [CH2]C(=O)OC + [O]c1cccc(C(=O)O)c1 | 2.654 |
| C-O | COC(=O)C[O] + O=C(O)c1c[c]ccc1 | 4.460 |
| C-C | COC(=O)COc1c[c]ccc1 + O=[C]O | 4.634 |
| C-O | COC(=O)COc1cccc([C]=O)c1 + hydroxyl radical, [OH] | 4.734 |
| C-H | [CH2]OC(=O)COc1cccc(C(=O)O)c1 + hydrogen atom, [H] | 4.337 |
| C-H | COC(=O)[CH]Oc1cccc(C(=O)O)c1 + hydrogen atom, [H] | 3.902 |
| C-H | COC(=O)COc1[c]ccc(C(=O)O)c1 + hydrogen atom, [H] | 4.893 |
| C-H | COC(=O)COc1c[c]cc(C(=O)O)c1 + hydrogen atom, [H] | 4.886 |
| C-H | COC(=O)COc1cc[c]c(C(=O)O)c1 + hydrogen atom, [H] | 4.961 |
| O-H | COC(=O)COc1cccc(C([O])=O)c1 + hydrogen atom, [H] | 4.734 |
| C-H | COC(=O)COc1[c]c(C(=O)O)ccc1 + hydrogen atom, [H] | 4.934 |

C=CCC=CCC1CC1:

| bond | radicals formed | enthalpy of homolysis (eV) |
| --- | --- | --- |
| C-C | vinyl radical, [CH]=C + [CH2]C=CCC1CC1 | 3.715 |
| C-C | allyl radical, [CH2]C=C + [CH]=CCC1CC1 | 3.740 |
| C-C | [CH]=CCC=C + [CH2]C1CC1 | 4.260 |
| C-C | [CH2]C=CCC=C + [CH]1CC1 | 3.636 |
| C-H | [CH]=CCC=CCC1CC1 + hydrogen atom, [H] | 4.820 |
| C-H | C=[C]CC=CCC1CC1 + hydrogen atom, [H] | 4.678 |
| C-H | C=C[CH]C=CCC1CC1 + hydrogen atom, [H] | 3.269 |
| C-H | C=CC[C]=CCC1CC1 + hydrogen atom, [H] | 4.715 |
| C-H | C=CCC=[C]CC1CC1 + hydrogen atom, [H] | 4.709 |
| C-H | C=CCC=C[CH]C1CC1 + hydrogen atom, [H] | 3.627 |
| C-H | C=CCC=CC[C]1CC1 + hydrogen atom, [H] | 4.623 |
| C-H | C=CCC=CCC1[CH]C1 + hydrogen atom, [H] | 4.718 |